Bond strengths (computed, gas phase, 298.15 K, machine-learned potential, ±2 kJ/mol)

OCc1cnnnc1

bond	radicals formed	bond dissociation enthalpy (kJ/mol)
C-H	OCc1[c]nnnc1 + [H]	444
O-H	[O]Cc1cnnnc1 + [H]	443
C-C	[CH2]O + [c]1cnnnc1	409
C-H	O[CH]c1cnnnc1 + [H]	340
C-O	[OH] + [CH2]c1cnnnc1	338

CC(=O)OCC(N)CF

bond	radicals formed	bond dissociation enthalpy (kJ/mol)
C-F	[CH2]C(N)COC(C)=O + [F]	474
N-H	CC(=O)OCC([NH])CF + [H]	426
C-H	CC(=O)OCC(N)[CH]F + [H]	421
C-H	CC(=O)O[CH]C(N)CF + [H]	417
C-O	C[C]=O + NC(C[O])CF	417
C-H	[CH2]C(=O)OCC(N)CF + [H]	412
C-C	[CH3] + NC(CF)CO[C]=O	396
C-O	CC([O])=O + [CH2]C(N)CF	372
C-N	CC(=O)OC[CH]CF + [NH2]	371
C-H	CC(=O)OC[C](N)CF + [H]	368
C-C	CC(=O)OC[CH]N + [CH2]F	345
C-C	[CH2]OC(C)=O + N[CH]CF	341